Geometry and vibrations of CC(=O)Oc1cc([N+](=O)[O-])oc1CN, C7H8N2O5, calculated (gas phase, Å, at the energy minimum)

Frequencies (harmonic, cm-1): 47, 56, 65, 82, 91, 114, 145, 176, 193, 245, 305, 315, 352, 402, 436, 481, 568, 592, 597, 617, 665, 743, 762, 779, 832, 855, 883, 911, 925, 994, 1027, 1072, 1098, 1120, 1134, 1195, 1244, 1269, 1309, 1371, 1395, 1408, 1414, 1464, 1479, 1484, 1487, 1568, 1600, 1660, 1671, 1828, 3067, 3069, 3117, 3144, 3188, 3292, 3505, 3592
Zero-point energy: 100.8 kcal/mol
Entropy at 298.15 K (vibrations below 60 cm^-1 counted as 60): 491.1 J/(mol K)
Rotational constants (GHz): 1.264, 0.425, 0.341

22
CC(=O)Oc1cc([N+](=O)[O-])oc1CN C7H8N2O5
O 0.701 -1.304 0.733
H 0.093 -3.473 2.080
H -0.933 -2.610 3.252
C 0.725 -0.769 -1.675
C 0.015 1.862 0.879
O 0.823 -0.259 -4.463
N 0.604 0.696 -3.727
C 0.570 -0.416 -0.308
O -1.404 -0.858 1.431
C 0.557 0.407 -2.328
H 0.606 2.769 0.750
H 0.335 1.398 1.811
C -0.385 -1.476 1.551
O 0.425 1.851 -4.078
H -1.947 1.390 1.079
H 0.810 -2.257 3.124
O 0.319 1.434 -1.498
H -1.691 2.711 0.157
N -1.390 2.231 0.994
C 0.328 0.924 -0.233
H 0.929 -1.730 -2.109
C -0.091 -2.523 2.577